Conformers (calculated, isolated molecules, atoms numbered as in the SMILES, hydrogens last, from a machine-learned potential, ±0.1 kcal/mol)

**C=CCC[C@@](O)(OC)OC(F)(F)F**

| conformer | shape | ΔE (kcal/mol) |
| --- | --- | --- |
| 1 | C1-C2-C3-C4 118°; C2-C3-C4-C5 178°; C3-C4-C5-O6 52°; C4-C5-O6-H21 156°; C4-C5-O7-C8 58° | 0.00 |
| 2 | C1-C2-C3-C4 119°; C2-C3-C4-C5 178°; C3-C4-C5-O6 -67°; C4-C5-O6-H21 166°; C4-C5-O7-C8 58° | 0.38 |
| 3 | C1-C2-C3-C4 119°; C2-C3-C4-C5 176°; C3-C4-C5-O6 -178°; C4-C5-O6-H21 -179°; C4-C5-O7-C8 -61° | 0.57 |
| 4 | C1-C2-C3-C4 119°; C2-C3-C4-C5 86°; C3-C4-C5-O6 -62°; C4-C5-O6-H21 168°; C4-C5-O7-C8 47° | 0.78 |
| 5 | C1-C2-C3-C4 -1°; C2-C3-C4-C5 -177°; C3-C4-C5-O6 65°; C4-C5-O6-H21 -176°; C4-C5-O7-C8 -53° | 1.69 |

**C=CCC[C@@](O)(OC)Oc1ccccc1**

| conformer | shape | ΔE (kcal/mol) |
| --- | --- | --- |
| 1 | C1-C2-C3-C4 118°; C2-C3-C4-C5 -62°; C3-C4-C5-O6 71°; C4-C5-O6-H23 -67°; C4-C5-O7-C8 -179° | 0.00 |
| 2 | C1-C2-C3-C4 117°; C2-C3-C4-C5 176°; C3-C4-C5-O6 -67°; C4-C5-O6-H23 164°; C4-C5-O7-C8 64° | 1.33 |
| 3 | C1-C2-C3-C4 -115°; C2-C3-C4-C5 -177°; C3-C4-C5-O6 55°; C4-C5-O6-H23 164°; C4-C5-O7-C8 64° | 1.82 |
| 4 | C1-C2-C3-C4 0°; C2-C3-C4-C5 179°; C3-C4-C5-O6 54°; C4-C5-O6-H23 166°; C4-C5-O7-C8 64° | 1.99 |
| 5 | C1-C2-C3-C4 119°; C2-C3-C4-C5 178°; C3-C4-C5-O6 -66°; C4-C5-O6-H23 164°; C4-C5-O7-C8 62° | 1.99 |

**CC#C[C@@](O)(CC#N)OC**

| conformer | shape | ΔE (kcal/mol) |
| --- | --- | --- |
| 1 | C3-C4-O5-H14 178°; C3-C4-C6-C7 -173°; C3-C4-O9-C10 58° | 0.00 |
| 2 | C3-C4-O5-H14 -4°; C3-C4-C6-C7 -56°; C3-C4-O9-C10 61° | 0.52 |
| 3 | C3-C4-O5-H14 -48°; C3-C4-C6-C7 67°; C3-C4-O9-C10 -175° | 1.85 |
| 4 | C3-C4-O5-H14 -29°; C3-C4-C6-C7 -177°; C3-C4-O9-C10 65° | 1.94 |
| 5 | C3-C4-O5-H14 -69°; C3-C4-C6-C7 51°; C3-C4-O9-C10 -50° | 2.55 |

19
CC#C[C@@](O)(CC#N)OC conformer 1, 0.00 kcal/mol
C -1.1109 2.8177 -1.6253
C -0.6731 1.6681 -0.8420
C -0.2971 0.7292 -0.1868
C 0.1101 -0.4529 0.5895
O 0.9349 -0.0000 1.6284
C -1.1417 -1.1577 1.1376
C -0.7556 -2.2333 2.0474
N -0.3969 -3.0397 2.7939
O 0.7480 -1.4161 -0.1996
C 1.9155 -0.9532 -0.8673
H -0.4579 2.9668 -2.4826
H -1.0909 3.7205 -1.0184
H -2.1255 2.6702 -1.9889
H 1.1747 -0.7701 2.1582
H -1.7461 -0.4333 1.6787
H -1.7177 -1.5593 0.3076
H 2.6509 -0.5805 -0.1565
H 1.6643 -0.1649 -1.5776
H 2.3148 -1.8116 -1.3964

19
CC#C[C@@](O)(CC#N)OC conformer 2, 0.52 kcal/mol
C 0.9454 -0.7039 -2.9512
C 0.5182 -0.4000 -1.5903
C 0.1775 -0.1486 -0.4610
C -0.1956 0.1093 0.9412
O -0.8614 -1.0090 1.4835
C 1.0299 0.4004 1.8124
C 2.0194 -0.6701 1.7404
N 2.8061 -1.5133 1.6680
O -0.9776 1.2568 1.0809
C -2.2182 1.2091 0.3921
H 0.1892 -1.2905 -3.4687
H 1.8722 -1.2736 -2.9350
H 1.1137 0.2127 -3.5122
H -0.9701 -1.6678 0.7956
H 0.6749 0.5051 2.8358
H 1.4813 1.3380 1.4966
H -2.8410 0.4010 0.7730
H -2.7017 2.1620 0.5795
H -2.0621 1.0824 -0.6806

19
CC#C[C@@](O)(CC#N)OC conformer 3, 1.85 kcal/mol
C 0.2825 2.8730 -2.1894
C 0.0889 1.6374 -1.4401
C -0.0773 0.6259 -0.8067
C -0.2366 -0.6255 -0.0556
O -0.7128 -1.6641 -0.8786
C 1.1223 -1.1502 0.4346
C 1.7275 -0.2780 1.4352
N 2.2100 0.3970 2.2393
O -1.1259 -0.3380 0.9858
C -1.3412 -1.4005 1.9063
H -0.6661 3.2358 -2.5793
H 0.9602 2.7130 -3.0252
H 0.7053 3.6417 -1.5459
H -1.4642 -1.3163 -1.3671
H 1.7840 -1.2352 -0.4239
H 0.9853 -2.1458 0.8524
H -0.4845 -1.5279 2.5699
H -2.2007 -1.1079 2.4999
H -1.5567 -2.3344 1.3884

19
CC#C[C@@](O)(CC#N)OC conformer 4, 1.94 kcal/mol
C -1.8895 2.7848 0.4482
C -1.0205 1.6436 0.1822
C -0.2983 0.7012 -0.0316
C 0.5812 -0.4515 -0.3090
O 0.3748 -0.9170 -1.6194
C 2.0472 -0.0351 -0.2013
C 2.9471 -1.1353 -0.5424
N 3.6871 -1.9808 -0.8101
O 0.4138 -1.4624 0.6421
C -0.8684 -2.0656 0.6426
H -2.7447 2.4822 1.0489
H -2.2564 3.2119 -0.4826
H -1.3473 3.5572 0.9895
H -0.5293 -0.7237 -1.8758
H 2.2264 0.7976 -0.8774
H 2.2451 0.2863 0.8187
H -1.0485 -2.5973 -0.2914
H -1.6514 -1.3215 0.8053
H -0.8683 -2.7744 1.4635

**CC#C[C@@](O)(CC(=O)O)OC**

| conformer | shape | ΔE (kcal/mol) |
| --- | --- | --- |
| 1 | C3-C4-O5-H15 65°; C3-C4-C6-C7 -64°; C4-C6-C7-O8 -24°; C6-C7-O9-H18 177°; C3-C4-O10-C11 61°; hydrogen bond O5-H···O8 2.01 Å | 0.00 |
| 2 | C3-C4-O5-H15 170°; C3-C4-C6-C7 171°; C4-C6-C7-O8 -127°; C6-C7-O9-H18 -179°; C3-C4-O10-C11 59° | 0.81 |
| 3 | C3-C4-O5-H15 169°; C3-C4-C6-C7 177°; C4-C6-C7-O8 51°; C6-C7-O9-H18 180°; C3-C4-O10-C11 -56°; hydrogen bond O5-H···O8 1.99 Å | 2.70 |
| 4 | C3-C4-O5-H15 -24°; C3-C4-C6-C7 -175°; C4-C6-C7-O8 140°; C6-C7-O9-H18 6°; C3-C4-O10-C11 63°; hydrogen bond O9-H···O10 1.82 Å | 2.88 |